Isomers of C2H8N2Si (computed, gas phase, 298.15 K, machine-learned potential, ±0.15 kcal/mol)

isomer,ΔH relative to the lowest isomer listed (kcal/mol)
C/N=N/C[SiH3],0.0
C/N=N\C[SiH3],10.3